**Reaction enthalpies from bond strengths (computed, isolated molecules, 298.15 K, bond dissociation enthalpies in kcal/mol, ±0.6 kcal/mol)**

Nc1ccc(COB(O)O)cc1 + N -> NN + OB(O)OCc1ccccc1
Broken: N-C in Nc1ccc(COB(O)O)cc1 104.3, N-H in N 107.2
Formed: N-N in NN 65.4, C-H in OB(O)OCc1ccccc1 112.5
ΔH = 211.5 - 177.9 = 33.6 kcal/mol

OB(O)OCCF + [H][H] -> COB(O)O + CF
Broken: C-C in OB(O)OCCF 89.6, H-H in [H][H] 104.1
Formed: C-H in COB(O)O 97.6, C-H in CF 101.0
ΔH = 193.7 - 198.6 = -4.9 kcal/mol

OB(O)OCCc1ccccc1 + ClCl -> Cl + OB(O)OC(Cl)Cc1ccccc1
Broken: H-C in OB(O)OCCc1ccccc1 97.4, Cl-Cl in ClCl 57.8
Formed: H-Cl in Cl 103.0, C-Cl in OB(O)OC(Cl)Cc1ccccc1 84.6
ΔH = 155.2 - 187.6 = -32.4 kcal/mol